Vibrations of CC(=O)/C(C)=C\P(C)C, C7H13OP (calculated, gas phase, harmonic)

Vibrational wavenumbers, cm⁻¹: 14, 44, 110, 147, 175, 185, 198, 209, 230, 268, 298, 316, 342, 352, 469, 589, 629, 677, 690, 725, 814, 822, 840, 896, 928, 962, 969, 1035, 1052, 1073, 1125, 1238, 1315, 1330, 1367, 1404, 1416, 1464, 1466, 1468, 1477, 1478, 1481, 1486, 1489, 1640, 1724, 3026, 3030, 3048, 3052, 3086, 3115, 3117, 3118, 3128, 3130, 3131, 3140, 3159
Zero-point energy: 115.4 kcal/mol
Entropy at 298.15 K (vibrations below 60 cm^-1 counted as 60): 448.8 J/(mol K)
Rotational constants (GHz): 2.252, 0.808, 0.685